# Bond dissociation enthalpies of NCc1ccnc(Cl)c1 (calculated, isolated molecules, 298.15 K, ±0.02 eV)

bond	radicals formed	bond dissociation enthalpy (eV)
C-N	amino radical, [NH2] + [CH2]c1ccnc(Cl)c1	3.229
C-H	N[CH]c1ccnc(Cl)c1 + hydrogen atom, [H]	3.423
C-Cl	NCc1c[c]ncc1 + chlorine atom, [Cl]	4.036
C-C	[CH2]N + Clc1c[c]ccn1	4.162
N-H	[NH]Cc1ccnc(Cl)c1 + hydrogen atom, [H]	4.344
C-H	NCc1c[c]nc(Cl)c1 + hydrogen atom, [H]	4.696
C-H	NCc1[c]cnc(Cl)c1 + hydrogen atom, [H]	4.945
C-H	NCc1[c]c(Cl)ncc1 + hydrogen atom, [H]	4.958